Enthalpies of isomers (computed, gas phase, 298.15 K):

C9H13Br (±0.009 eV):

| isomer | relative enthalpy (eV) |
| --- | --- |
| Br/C=C\[C@@H]1C[C@H]1C1CCC1 | 0.000 |
| Br/C=C\[C@@H]1C[C@@H]1C1CCC1 | 0.044 |
| Br/C=C/[C@@H]1C[C@H]1C1CCC1 | 0.079 |
| Br/C=C/[C@@H]1C[C@@H]1C1CCC1 | 0.092 |

C6H13N3O3 (±0.01 eV):

| isomer | relative enthalpy (eV) |
| --- | --- |
| CN(C)[C@@H]1CO[C@H](N[N+](=O)[O-])C1 | 0.000 |
| CN(C)[C@@H]1CO[C@@H](N[N+](=O)[O-])C1 | 0.006 |

C11H9BrF3N (±0.03 eV):

| isomer | relative enthalpy (eV) |
| --- | --- |
| N#Cc1ccc(CC[C@@H](Br)C(F)(F)F)cc1 | 0.000 |
| N#CCC[C@@H](Br)c1ccc(C(F)(F)F)cc1 | 0.001 |

C4H5BrFNO (±0.016 eV):

| isomer | relative enthalpy (eV) |
| --- | --- |
| O=C(CCF)/N=C\Br | 0.000 |
| O=C1C[C@@H](F)CN1Br | 0.052 |
| N#C[C@@](O)(CF)CBr | 0.058 |
| O=C1C[C@@H](Br)CN1F | 1.301 |

C12H17N3O (±0.011 eV):

| isomer | relative enthalpy (eV) |
| --- | --- |
| C=C[C@@]12CCC[C@H]([C@@H](O)n3cncn3)[C@@H]1C2 | 0.000 |
| C=C[C@@]12CCC[C@@H]([C@H](O)n3cncn3)[C@@H]1C2 | 0.025 |
| C=C[C@@]12CCC[C@H]([C@@H](O)n3cncn3)[C@H]1C2 | 1.263 |
| C=C[C@@]12CCC[C@@H]([C@H](O)n3cncn3)[C@H]1C2 | 1.385 |

C9H13N5OS2 (±0.012 eV):

| isomer | relative enthalpy (eV) |
| --- | --- |
| N[C@@H]1[C@@H]2CCS[C@@H]2[C@@H]1SCc1nnn(C=O)n1 | 0.000 |
| N[C@@H]1[C@H]2CCS[C@@H]2[C@@H]1SCc1nnn(C=O)n1 | 0.793 |
| N[C@@H]1[C@@H]2CCS[C@H]2[C@@H]1SCc1nnn(C=O)n1 | 0.838 |
| N[C@@H]1[C@@H]2CCS[C@H]2[C@H]1SCc1nnn(C=O)n1 | 0.856 |